# Molecules in contact (computed, gas phase, best geometry found, against the relaxed molecules far apart, ±0.4 kJ/mol)

pair                                              binding energy (kJ/mol)
CC(O)(O)S with O=c1cccc[nH]1 (2-pyridone)         63
NC(N)=[NH2+] (guanidinium) with CN (methylamine)  80
[Cl-] (chloride) with C#N (hydrogen cyanide)      92
N#CCCC=O with Oc1ccccc1 (phenol)                  32

23
CC(O)(O)S and O=c1cccc[nH]1, binding energy 63 kJ/mol
C 1.8622 1.5031 -0.9906
C 2.4646 0.1718 -0.5961
O 1.6364 -0.8327 -1.1823
O 2.5655 0.0007 0.7674
S 4.1422 -0.0692 -1.3007
H 2.4910 2.3036 -0.6119
H 1.7936 1.5811 -2.0724
H 0.8697 1.5977 -0.5491
H 2.0481 -1.6741 -0.9548
H 1.6814 0.1820 1.1561
H 4.7759 0.3554 -0.2039
O 0.0346 0.4225 1.6995
C -1.0211 0.0310 1.1877
C -2.3249 0.1718 1.7840
C -3.4414 -0.2753 1.1463
C -3.3584 -0.8965 -0.1286
C -2.1300 -1.0333 -0.6891
N -1.0168 -0.5872 -0.0462
H -2.3648 0.6473 2.7515
H -4.4079 -0.1557 1.6162
H -4.2351 -1.2515 -0.6439
H -1.9614 -1.4889 -1.6524
H -0.1032 -0.7035 -0.4867

17
NC(N)=[NH2+] and CN, binding energy 80 kJ/mol
N 1.2027 -0.6255 -0.4690
C 0.2185 -1.2268 -1.1047
N 0.4494 -2.2292 -1.9511
N -1.0349 -0.8260 -0.8958
H 1.0059 0.1727 0.1717
H 2.1468 -0.9402 -0.5991
H -0.3037 -2.7172 -2.3981
H 1.3832 -2.5480 -2.1284
H -1.8016 -1.2191 -1.4078
H -1.2199 -0.0698 -0.2624
C -0.8686 1.7146 1.6115
N 0.5558 1.5188 1.2906
H -1.2882 0.7781 1.9760
H -1.0423 2.4763 2.3693
H -1.4028 2.0167 0.7115
H 1.0623 1.3362 2.1493
H 0.9376 2.3883 0.9365

4
[Cl-] and C#N, binding energy 92 kJ/mol
Cl 1.9408 -0.1707 -1.3956
C -0.6348 0.0554 0.4564
N -1.5716 0.1376 1.1302
H 0.2656 -0.0224 -0.1910